## Computed tautomers (isolated molecules, 298.15 K, from a machine-learned potential, ±2 kJ/mol)

tautomer A	tautomer B	ΔH (A to B) (kJ/mol)	ΔG (A to B) (kJ/mol)
COCCCCC(=O)O	COCCCC=C(O)O	86.9	91.8
CN(C)C(=O)Cc1ccncc1	CN(C)C(=O)C=C1C=CNC=C1	62.9	61.7
CN(C)C(=O)Cc1ccncc1	CN(C)C(O)=Cc1ccncc1	76.7	79.7
CC(=O)NCOCS(C)(=O)=O	C=C(O)NCOCS(C)(=O)=O	106.1	108.1
CC(=O)NCOCS(C)(=O)=O	CC(O)=NCOCS(C)(=O)=O	59.4	60.6